**Bond strengths (computed, gas phase, 298.15 K, ±2 kJ/mol)**

CCCOC(=O)OCOc1ccccc1

bond	radicals formed	bond dissociation enthalpy (kJ/mol)
C-H	CCCOC(=O)OCOc1cc[c]cc1 + hydrogen atom ([H])	475.4
C-H	CCCOC(=O)OCOc1[c]cccc1 + hydrogen atom ([H])	471.7
C-H	CCCOC(=O)OCOc1c[c]ccc1 + hydrogen atom ([H])	468.7
C-O	CCC[O] + O=[C]OCOc1ccccc1	426.7
C-H	[CH2]CCOC(=O)OCOc1ccccc1 + hydrogen atom ([H])	423.6
C-H	CCCOC(=O)O[CH]Oc1ccccc1 + hydrogen atom ([H])	415.4
C-O	CCCO[C]=O + [O]COc1ccccc1	414.8
C-O	CCCOC(=O)OC[O] + phenyl radical ([c]1ccccc1)	414.8
C-H	C[CH]COC(=O)OCOc1ccccc1 + hydrogen atom ([H])	414.5
C-H	CC[CH]OC(=O)OCOc1ccccc1 + hydrogen atom ([H])	411.6
C-O	[CH2]CC + [O]C(=O)OCOc1ccccc1	378.9
C-C	methyl radical ([CH3]) + [CH2]COC(=O)OCOc1ccccc1	378.6
C-O	CCCOC([O])=O + [CH2]Oc1ccccc1	375.6
C-C	ethyl radical ([CH2]C) + [CH2]OC(=O)OCOc1ccccc1	375.2
C-O	[CH2]OC(=O)OCCC + phenoxy radical ([O]c1ccccc1)	289.9

CCOC(=O)OC

bond	radicals formed	bond dissociation enthalpy (kJ/mol)
C-H	[CH2]COC(=O)OC + hydrogen atom ([H])	431.1
C-O	CC[O] + CO[C]=O	429.6
C-O	CCO[C]=O + methoxy radical (C[O])	427.9
C-H	[CH2]OC(=O)OCC + hydrogen atom ([H])	417.2
C-H	C[CH]OC(=O)OC + hydrogen atom ([H])	410.8
C-C	methyl radical ([CH3]) + [CH2]OC(=O)OC	380.0
C-O	ethyl radical ([CH2]C) + COC([O])=O	376.7
C-O	CCOC([O])=O + methyl radical ([CH3])	367.0